Computed bonds broken and formed (isolated molecules, 298.15 K, bond dissociation enthalpies in kJ/mol, ±2 kJ/mol):

CC(C)c1ccnc(C(=O)O)c1 + hydrogen ([H][H]) -> formic acid (O=CO) + CC(C)c1ccncc1: ΔH 7.8 kJ/mol
  broken: C-C in CC(C)c1ccnc(C(=O)O)c1 432.0, H-H in hydrogen ([H][H]) 435.4
  formed: C-H in formic acid (O=CO) 411.6, C-H in CC(C)c1ccncc1 448.0